## Computed geometry (gas phase, Å, at the energy minimum)

24
C9H13NO
C 1.362 -0.870 2.063
H 1.236 0.208 2.049
C -1.543 2.803 0.086
H 2.295 -1.106 2.569
C -0.384 -1.624 -1.032
H 0.825 -3.384 1.020
O 0.081 0.348 -0.084
H 1.863 -3.096 -0.392
C -0.497 3.098 -0.949
H 2.553 -3.032 1.235
H -0.640 3.951 -1.593
H 0.527 2.869 -0.698
H -2.195 2.021 -1.882
C 1.673 -2.801 0.638
H -2.400 3.455 0.148
H -1.209 2.381 1.021
H -0.364 -2.673 -1.262
C -1.225 -0.612 -1.616
H -1.970 -0.746 -2.381
C 0.388 -0.977 -0.118
H 0.531 -1.318 2.623
N 1.432 -1.374 0.698
C -1.424 1.923 -1.133
C -0.915 0.556 -1.009

Structure: CN(C)c1ccc(C2CC2)o1

20
C7H9N3O
C -0.183 -0.418 2.658
C -0.221 1.019 -1.654
H -1.791 1.356 1.206
C 0.205 1.089 -3.026
H 1.418 -2.341 1.780
N 1.219 0.382 -3.430
N 0.484 -0.530 1.377
C -0.121 0.220 0.389
H -1.195 -0.844 2.640
H 0.405 -0.947 3.404
H 1.322 -1.926 0.067
C -1.206 1.639 -0.955
H -0.269 1.716 -3.758
C 0.785 -1.907 1.009
H -0.125 -2.512 0.914
H -0.248 0.629 2.945
O 0.459 0.148 -0.844
C -1.152 1.107 0.380
N 2.106 -0.252 -3.762
H -1.894 2.370 -1.341

Structure: CN(C)c1ccc(C=[N+]=[N-])o1

23
C8H11NO3
H 2.896 1.871 1.089
C -0.932 -1.148 -1.420
C 0.300 -0.491 -1.759
C -1.050 -1.087 -0.075
H -2.819 -2.144 0.371
C -2.081 -1.529 0.886
H 1.307 1.272 1.579
C 0.841 -0.094 -0.575
N 2.031 0.518 -0.231
H -4.066 -0.072 2.898
H 2.350 1.650 -1.999
H 3.012 0.000 -1.996
H 0.713 -0.336 -2.739
O 0.040 -0.450 0.462
C -2.824 -0.386 1.540
H 3.789 1.262 -1.033
H -1.643 -1.589 -2.096
C 2.832 0.881 -1.382
H 1.430 2.487 0.292
O -3.608 -0.843 2.541
H -1.658 -2.148 1.678
C 1.904 1.602 0.735
O -2.764 0.773 1.236

Structure: CN(C)c1ccc(CC(=O)O)o1

30
C13H15NO
H -0.706 2.058 -1.385
H -0.811 0.999 -4.819
C -0.574 -0.838 2.062
C 0.806 -1.480 -2.171
H -0.180 1.878 4.773
C 0.762 0.826 3.159
O 0.823 0.295 -0.810
H -1.294 -0.529 -4.053
H -0.686 -1.588 1.290
H 0.639 -2.102 -3.031
H 2.522 0.338 1.303
H 1.693 1.371 3.249
H 2.317 -1.372 1.638
C 0.636 -0.154 2.177
H -1.289 2.444 -3.008
H 1.810 -2.815 -0.651
H 0.370 -0.303 -4.634
C -0.477 0.195 -4.167
H -2.563 -1.091 2.817
C -1.494 0.422 3.901
H -2.011 1.094 -2.104
C 1.421 -1.849 -0.925
N -0.069 0.766 -2.900
C -1.631 -0.554 2.919
C -1.080 1.635 -2.312
C 0.472 -0.167 -2.038
C 1.802 -0.483 1.269
C 1.403 -0.753 -0.134
C -0.294 1.113 4.018
H -2.317 0.646 4.564

Structure: CN(C)c1ccc(Cc2ccccc2)o1

17
C6H8FNO
O -0.794 -1.328 0.618
H 1.065 -0.889 -2.625
C 0.966 -0.979 -1.546
C 0.457 1.384 -1.406
C -1.002 0.037 2.390
H 1.373 1.674 -0.874
C -1.175 -1.202 1.905
H -1.228 0.377 3.382
H 0.643 1.440 -2.476
H -0.333 2.087 -1.152
C -0.434 0.780 1.287
C -0.339 -0.088 0.247
N 0.032 0.038 -1.078
F -1.621 -2.314 2.444
H -0.143 1.814 1.285
H 1.956 -0.865 -1.087
H 0.580 -1.966 -1.313

Structure: CN(C)c1ccc(F)o1

25
C8H14NOP
H 1.352 3.123 1.613
C 0.123 1.187 0.160
H -2.012 -2.092 -0.520
H -0.215 -0.238 2.317
H -2.114 -3.348 -1.771
H 0.387 -2.785 0.164
H -2.544 -1.681 -2.163
H 0.897 0.890 -3.004
N -0.167 1.651 1.425
H 1.800 -2.840 -0.910
H 0.928 2.816 -1.055
H -0.092 3.337 2.625
C 0.727 -3.015 -0.845
H -0.271 1.130 3.433
C 0.605 1.796 -0.963
P -0.135 -1.994 -2.109
H 1.264 0.681 2.658
O -0.173 -0.111 -0.081
H 0.540 -4.068 -1.055
C -1.869 -2.304 -1.579
C 0.120 -0.358 -1.417
C 0.589 0.787 -1.978
C 0.260 3.017 1.647
H -0.179 3.666 0.892
C 0.179 0.752 2.517

Structure: CN(C)c1ccc(P(C)C)o1